## Electron affinities of radicals (calculated, isolated molecules, 298.15 K, from a machine-learned potential, ±0.5 kcal/mol)

radical,anion,electron affinity (kcal/mol)
CCC(=O)[CH]C(=O)O,CCC(=O)[CH-]C(=O)O,74.2
CCC(=O)CC([O])=O,CCC(=O)CC(=O)[O-],88.5
C[CH]C(=O)CC(F)(F)F,C[CH-]C(=O)CC(F)(F)F,47.2
CCC(=O)[CH]C(F)(F)F,CCC(=O)[CH-]C(F)(F)F,63.4
C[CH]C(=O)CCC#N,C[CH-]C(=O)CCC#N,49.5
CCC(=O)[CH]CC#N,CCC(=O)[CH-]CC#N,54.4
CCC(=O)C[CH]C#N,CCC(=O)C[CH-]C#N,40.2
C[CH]C(=O)CNC(C)=O,C[CH-]C(=O)CNC(C)=O,49.1
CCC(=O)[CH]NC(C)=O,CCC(=O)[CH-]NC(C)=O,42.5
CCC(=O)C[N]C(C)=O,CCC(=O)C[N-]C(C)=O,70.8
[CH2]C(=O)NCC(=O)CC,[CH2-]C(=O)NCC(=O)CC,42.0
C[CH]C(=O)CO,C[CH-]C(=O)CO,45.7
CCC(=O)[CH]O,CCC(=O)[CH-]O,32.8
CCC(=O)C[O],CCC(=O)C[O-],52.7
C[CH]C(=O)CS(C)(=O)=O,C[CH-]C(=O)CS(C)(=O)=O,54.3
CCC(=O)[CH]S(C)(=O)=O,CCC(=O)[CH-]S(C)(=O)=O,72.2
[CH2]S(=O)(=O)CC(=O)CC,[CH2-]S(=O)(=O)CC(=O)CC,57.9
CN(C)C(=O)[CH]S,CN(C)C(=O)[CH-]S,33.9
CN(C)C(=O)C[S],CN(C)C(=O)C[S-],56.0
CN(C)[CH]C(=O)Br,CN(C)[CH-]C(=O)Br,46.0
CN(C)[CH]C(=O)C(F)F,CN(C)[CH-]C(=O)C(F)F,36.2
CN(C)CC(=O)[C](F)F,CN(C)CC(=O)[C-](F)F,42.9
CN(C)[CH]C(=O)CCl,CN(C)[CH-]C(=O)CCl,34.8
CN(C)CC(=O)[CH]Cl,CN(C)CC(=O)[CH-]Cl,49.0
CN(C)[CH]C(=O)S(C)=O,CN(C)[CH-]C(=O)S(C)=O,41.3
[CH2]S(=O)C(=O)CN(C)C,[CH2-]S(=O)C(=O)CN(C)C,49.5